Conformers of C1C[C@H]2CSC[C@H]3OCO[C@@]23C1, calculated (isolated molecules, atoms numbered as in the SMILES, hydrogens last, ±0.1 kcal/mol):

| conformer | shape | energy above the lowest (kcal/mol) |
| --- | --- | --- |
| 1 | C2 on C3 equatorial; O8 on C7 equatorial; O10 on C11 axial; C12 on C11 equatorial | 0.00 |
| 2 | differs in other angles | 1.83 |